Calculated bond dissociation enthalpy by substituent (isolated molecules, 298.15 K, ±0.5 kcal/mol):

substituent: molecule; product; bond dissociation enthalpy (kcal/mol)
cyclopropyl: Clc1ccc([SiH2]CC2CC2)cc1; Clc1ccc([SiH2][CH]C2CC2)cc1 + [H]; 94.7
2-thienyl: Clc1ccc([SiH2]Cc2cccs2)cc1; Clc1ccc([SiH2][CH]c2cccs2)cc1 + [H]; 85.7
H: C[SiH2]c1ccc(Cl)cc1; [CH2][SiH2]c1ccc(Cl)cc1 + [H]; 101.5
2-oxopropyl: CC(=O)CC[SiH2]c1ccc(Cl)cc1; CC(=O)C[CH][SiH2]c1ccc(Cl)cc1 + [H]; 97.5
carbamoyl: NC(=O)C[SiH2]c1ccc(Cl)cc1; NC(=O)[CH][SiH2]c1ccc(Cl)cc1 + [H]; 95.9
chloro: ClC[SiH2]c1ccc(Cl)cc1; Cl[CH][SiH2]c1ccc(Cl)cc1 + [H]; 94.7

dimethylamino: CSc1cc2cccc(N(C)C)c2[nH]1; CSC1=Cc2cccc(N(C)C)c2[N]1 + [H]; 87.4
isopropyl: CSc1cc2cccc(C(C)C)c2[nH]1; CSC1=Cc2cccc(C(C)C)c2[N]1 + [H]; 89.2
cyano: CSc1cc2cccc(C#N)c2[nH]1; CSC1=Cc2cccc(C#N)c2[N]1 + [H]; 93.2
acetamido: CSc1cc2cccc(NC(C)=O)c2[nH]1; CSC1=Cc2cccc(NC(C)=O)c2[N]1 + [H]; 88.4
mercapto: CSc1cc2cccc(S)c2[nH]1; CSC1=Cc2cccc(S)c2[N]1 + [H]; 91.2
acetyl: CSc1cc2cccc(C(C)=O)c2[nH]1; CSC1=Cc2cccc(C(C)=O)c2[N]1 + [H]; 95.3
amino: CSc1cc2cccc(N)c2[nH]1; CSC1=Cc2cccc(N)c2[N]1 + [H]; 85.5
hydroxy: CSc1cc2cccc(O)c2[nH]1; CSC1=Cc2cccc(O)c2[N]1 + [H]; 86.7
chloro: CSc1cc2cccc(Cl)c2[nH]1; CSC1=Cc2cccc(Cl)c2[N]1 + [H]; 92.3
carboxy: CSc1cc2cccc(C(=O)O)c2[nH]1; CSC1=Cc2cccc(C(=O)O)c2[N]1 + [H]; 98.4
H: CSc1cc2ccccc2[nH]1; CSC1=Cc2ccccc2[N]1 + [H]; 89.7
hydroxymethyl: CSc1cc2cccc(CO)c2[nH]1; CSC1=Cc2cccc(CO)c2[N]1 + [H]; 92.2
nitro: CSc1cc2cccc([N+](=O)[O-])c2[nH]1; CSC1=Cc2cccc([N+](=O)[O-])c2[N]1 + [H]; 99.6
carbamoyl: CSc1cc2cccc(C(N)=O)c2[nH]1; CSC1=Cc2cccc(C(N)=O)c2[N]1 + [H]; 89.8
ethynyl: C#Cc1cccc2cc(SC)[nH]c12; C#Cc1cccc2c1[N]C(SC)=C2 + [H]; 93.0
methylthio: CSc1cc2cccc(SC)c2[nH]1; CSC1=Cc2cccc(SC)c2[N]1 + [H]; 90.9
tert-butyl: CSc1cc2cccc(C(C)(C)C)c2[nH]1; CSC1=Cc2cccc(C(C)(C)C)c2[N]1 + [H]; 85.0
methyl: CSc1cc2cccc(C)c2[nH]1; CSC1=Cc2cccc(C)c2[N]1 + [H]; 89.8
methoxycarbonyl: COC(=O)c1cccc2cc(SC)[nH]c12; COC(=O)c1cccc2c1[N]C(SC)=C2 + [H]; 95.4
methylsulfonyl: CSc1cc2cccc(S(C)(=O)=O)c2[nH]1; CSC1=Cc2cccc(S(C)(=O)=O)c2[N]1 + [H]; 95.0

chloro: C#CCc1ccc(Cl)o1; C#CCc1c[c]c(Cl)o1 + [H]; 121.1
4-chlorophenyl: C#CCc1ccc(-c2ccc(Cl)cc2)o1; C#CCc1c[c]c(-c2ccc(Cl)cc2)o1 + [H]; 119.6
H: C#CCc1ccco1; C#CCc1c[c]co1 + [H]; 119.8
silyl: C#CCc1ccc([SiH3])o1; C#CCc1c[c]c([SiH3])o1 + [H]; 119.3
cyano: C#CCc1ccc(C#N)o1; C#CCc1c[c]c(C#N)o1 + [H]; 120.3
allyl: C#CCc1ccc(CC=C)o1; C#CCc1c[c]c(CC=C)o1 + [H]; 119.9